**Calculated geometry (gas phase, Å, at the energy minimum)**

CC(C)(C)[C@H]1CC[C@H]2N[C@@H]2N1, C9H18N2

29
CC(C)(C)[C@H]1CC[C@H]2N[C@@H]2N1
H 1.9171 2.1764 -1.8752
H 0.0644 -2.7437 0.0816
H 0.3403 -0.0952 2.1150
C 0.7600 1.1809 -0.3447
H 2.1644 2.6126 0.4522
C -1.5521 -1.5744 -0.5860
H -2.3987 -1.0014 -0.2187
H -0.3380 -2.3339 2.4656
C -0.9609 -1.8254 1.7301
C 1.5349 1.1764 -1.6659
H -0.9510 2.2481 0.4917
H -0.8732 -0.0651 -1.7605
C 1.7117 1.6663 0.7507
H 2.5160 0.9474 0.9166
H -1.4259 -3.5467 -1.2644
C -0.9442 -2.4802 0.3791
C -0.3938 -0.3966 1.3699
H 1.2140 -0.8583 0.0065
N -0.5056 -0.8168 -1.1936
C 0.2973 -0.2612 -0.0388
H -1.1182 1.8900 -1.2274
H -0.0247 3.1566 -0.6964
H 0.9173 0.8691 -2.5081
C -0.4064 2.1655 -0.4481
H -1.2132 0.3204 1.4291
H 1.1973 1.8301 1.6962
N -1.9452 -3.0019 -0.5833
H -1.9664 -1.7313 2.1374
H 2.3828 0.4925 -1.6105

Rotational constants (GHz): 2.108, 0.749, 0.656

CC(C)(C)[C@H]1CC[C@@H]2N[C@@H]2N1, C9H18N2

29
CC(C)(C)[C@H]1CC[C@@H]2N[C@@H]2N1
C 2.0274 0.7205 -1.1096
H -1.6561 1.3048 1.6838
C -0.7823 0.8557 -0.8968
C -0.0074 -0.1986 -0.1163
C -0.2358 1.0045 -2.3147
H -1.8153 -2.1801 0.3790
C 0.2894 -1.5285 1.9923
H -2.3862 -1.6198 1.9521
H -0.6883 1.8069 -0.3693
H 0.5772 -2.3712 1.3598
H 2.8769 -0.0945 -2.7951
H -2.6973 -0.6553 0.5156
H -1.2167 0.3609 3.1032
C -0.6390 -0.5688 1.2432
C -1.9621 -1.2956 1.0011
H 2.9585 1.2334 -0.9059
H -0.2190 -1.9275 2.8705
N 1.3532 0.3160 0.0808
H 1.7016 1.8917 -2.9253
H -0.5260 0.1445 -2.9200
H 1.1925 -1.0287 2.3433
N 2.0077 -0.1787 -2.2810
H -1.8401 0.6007 -0.9388
C 1.2723 1.1081 -2.3142
C -0.8835 0.6647 2.1096
H -0.6628 1.8919 -2.7830
H 1.9185 -0.3865 0.5390
H 0.0133 -1.1201 -0.7172
H 0.0294 1.2494 2.2137

Rotational constants (GHz): 2.056, 0.767, 0.680

COc1ccc(C[C@H](O)[C@@H](N)O)cc1, C10H15NO3

29
COc1ccc(C[C@H](O)[C@@H](N)O)cc1
C 2.0565 0.3649 -1.9894
H 3.5330 0.2839 -0.4491
H 2.1951 0.1691 -4.6671
H -2.1263 0.6794 0.7902
O 3.0065 0.7944 -2.8615
H 1.8244 1.8481 -4.2023
H 1.9448 -0.5093 1.2795
C -0.1679 -0.2839 -1.3394
H -0.2189 -1.4448 1.8462
H -4.0160 -1.2316 3.1355
H 3.4677 1.4080 -4.7140
O -1.6131 -0.4834 3.8754
H 0.0722 1.3962 1.4285
C -1.4996 0.2530 1.5794
C 2.4912 0.1238 -0.6864
H -1.2050 -0.4440 -1.6072
C 2.5854 1.0663 -4.1839
O -0.6109 1.2421 2.0874
C -0.7368 -0.9486 1.0247
H -2.9763 0.7994 3.0111
C 0.2461 -0.5298 -0.0339
C 0.7192 0.1576 -2.3191
N -3.3254 -1.1296 2.4050
C 1.5938 -0.3173 0.2734
H -2.8369 -2.0135 2.3401
C -2.4013 -0.0956 2.7580
H -1.4580 -1.6483 0.6002
H 0.3579 0.3304 -3.3208
H -0.9015 0.1632 3.9394

Rotational constants (GHz): 2.125, 0.274, 0.261

CCc1nccc2[nH]ccc12, C9H10N2

21
CCc1nccc2[nH]ccc12
N -0.8013 -1.1519 -1.3764
C -0.2558 0.3668 0.3764
H 2.6472 -0.0114 -0.6827
C -0.1005 -0.1131 -0.9354
H 3.0008 0.2821 -2.3878
C 0.3336 1.4331 1.1350
H 0.9716 1.5671 -1.6921
C -1.9194 -1.3692 0.7630
N -1.1533 0.3613 2.4272
H -2.6392 -1.8915 1.3762
C -1.6791 -1.7505 -0.5422
C 0.9026 0.4928 -1.8714
C 2.2776 -0.1515 -1.6986
H -2.2192 -2.5877 -0.9641
H 0.5468 0.3422 -2.8891
H 2.2167 -1.2213 -1.8917
H 1.0823 2.1338 0.8102
H -1.7175 0.1293 3.2215
C -1.1790 -0.2788 1.2187
C -0.2395 1.3956 2.3724
H -0.0756 2.0228 3.2308

Rotational constants (GHz): 1.737, 1.099, 0.715